Conformers, computed (isolated molecules, atoms numbered as in the SMILES, hydrogens last, ±0.004 eV)

CC(=O)N[C@@H](O)/C=C/C(F)(F)F

conformer: shape, relative energy (eV)
1: C1-C2-N4-C5 -174°; C2-N4-C5-O6 62°; N4-C5-O6-H18 -65°; N4-C5-C7-C8 -123°; C7-C8-C9-F10 -120°; hydrogen bond O6-H···O3 2.22 Å, 0.000
2: C1-C2-N4-C5 -172°; C2-N4-C5-O6 61°; N4-C5-O6-H18 -66°; N4-C5-C7-C8 -126°; C7-C8-C9-F10 118°; hydrogen bond O6-H···O3 2.22 Å, 0.005
3: C1-C2-N4-C5 -173°; C2-N4-C5-O6 63°; N4-C5-O6-H18 -67°; N4-C5-C7-C8 27°; C7-C8-C9-F10 0°; hydrogen bond O6-H···O3 2.28 Å, 0.065
4: C1-C2-N4-C5 -177°; C2-N4-C5-O6 59°; N4-C5-O6-H18 -63°; N4-C5-C7-C8 109°; C7-C8-C9-F10 122°; hydrogen bond O6-H···O3 2.14 Å, 0.075
5: C1-C2-N4-C5 174°; C2-N4-C5-O6 -52°; N4-C5-O6-H18 58°; N4-C5-C7-C8 -139°; C7-C8-C9-F10 120°; hydrogen bond O6-H···O3 2.04 Å, 0.097

CC(=O)N[C@@H](O)/C=C\C(F)(F)F

1: C1-C2-N4-C5 -178°; C2-N4-C5-O6 61°; N4-C5-O6-H18 -63°; N4-C5-C7-C8 59°; C7-C8-C9-F10 -88°; hydrogen bond O6-H···O3 2.15 Å, 0.000
2: C1-C2-N4-C5 177°; C2-N4-C5-O6 61°; N4-C5-O6-H18 -62°; N4-C5-C7-C8 86°; C7-C8-C9-F10 -143°; hydrogen bond O6-H···O3 2.10 Å, 0.021
3: C1-C2-N4-C5 -180°; C2-N4-C5-O6 -59°; N4-C5-O6-H18 58°; N4-C5-C7-C8 58°; C7-C8-C9-F10 29°; hydrogen bond O6-H···O3 2.08 Å, 0.027
4: C1-C2-N4-C5 179°; C2-N4-C5-O6 -55°; N4-C5-O6-H18 56°; N4-C5-C7-C8 85°; C7-C8-C9-F10 -134°; hydrogen bond O6-H···O3 2.04 Å, 0.037
5: C1-C2-N4-C5 180°; C2-N4-C5-O6 -55°; N4-C5-O6-H18 56°; N4-C5-C7-C8 85°; C7-C8-C9-F10 -133°; hydrogen bond O6-H···O3 2.04 Å, 0.037

CN(C)C[C@@H](O)C=O

1: C1-N2-C4-C5 -162°; N2-C4-C5-O6 48°; C4-C5-O6-H18 -29°; C4-C5-C7-O8 74°; hydrogen bond O6-H···N2 2.11 Å, 0.000
2: C1-N2-C4-C5 71°; N2-C4-C5-O6 -84°; C4-C5-O6-H18 132°; C4-C5-C7-O8 -129°; hydrogen bond O6-H···O8 2.05 Å, 0.010
3: C1-N2-C4-C5 161°; N2-C4-C5-O6 -39°; C4-C5-O6-H18 21°; C4-C5-C7-O8 51°; hydrogen bond O6-H···N2 2.05 Å, 0.014
4: C1-N2-C4-C5 157°; N2-C4-C5-O6 170°; C4-C5-O6-H18 126°; C4-C5-C7-O8 -124°; hydrogen bond O6-H···O8 2.03 Å, 0.015
5: C1-N2-C4-C5 172°; N2-C4-C5-O6 84°; C4-C5-O6-H18 124°; C4-C5-C7-O8 -124°; hydrogen bond O6-H···O8 2.03 Å, 0.044

C=C/C=C(\CCl)C(=O)SC

1: C1-C2-C3-C4 178°; C3-C4-C5-Cl6 85°; C3-C4-C7-O8 167°; C4-C7-S9-C10 178°, 0.000
2: C1-C2-C3-C4 -179°; C3-C4-C5-Cl6 -87°; C3-C4-C7-O8 0°; C4-C7-S9-C10 -179°, 0.034
3: C1-C2-C3-C4 -40°; C3-C4-C5-Cl6 101°; C3-C4-C7-O8 157°; C4-C7-S9-C10 178°, 0.097
4: C1-C2-C3-C4 -39°; C3-C4-C5-Cl6 98°; C3-C4-C7-O8 -5°; C4-C7-S9-C10 -179°, 0.131

c1cc2c(cn1)CC[C@@H]1CCOC[C@H]21

1: C8 on C9 axial; C3 on C14 equatorial, 0.000
2: C8 on C9 equatorial; C3 on C14 axial, 0.051
3: differs in other angles, 0.220
4: differs in other angles, 0.249
5: differs in other angles, 0.276

O=C(O)N(C(=O)c1noc(Cl)n1)c1nnc(CO)s1

1: O1-C2-O3-H20 -174°; O1-C2-N4-C5 -14°; C2-N4-C5-O6 157°; N4-C5-C7-N8 141°; C2-N4-C13-N14 21°; hydrogen bond O3-H···N14 1.65 Å, 0.000
2: O1-C2-O3-H20 174°; O1-C2-N4-C5 13°; C2-N4-C5-O6 -155°; N4-C5-C7-N8 53°; C2-N4-C13-N14 -21°; hydrogen bond O3-H···N14 1.67 Å; hydrogen bond O18-H···N15 2.12 Å, 0.015
3: O1-C2-O3-H20 175°; O1-C2-N4-C5 12°; C2-N4-C5-O6 -155°; N4-C5-C7-N8 55°; C2-N4-C13-N14 -21°; hydrogen bond O3-H···N14 1.65 Å, 0.015
4: O1-C2-O3-H20 -1°; O1-C2-N4-C5 177°; C2-N4-C5-O6 -49°; N4-C5-C7-N8 -27°; C2-N4-C13-N14 163°; hydrogen bond O18-H···N15 2.08 Å, 0.188